Calculated conformers (gas phase, atoms numbered as in the SMILES, hydrogens last, ±0.4 kJ/mol)

CC[SiH2]OCP(C)C

conformer: shape | relative energy (kJ/mol)
- 1: C1-C2-Si3-O4 57°; C2-Si3-O4-C5 -177°; Si3-O4-C5-P6 167°; O4-C5-P6-C7 50° | 0.00
- 2: C1-C2-Si3-O4 -59°; C2-Si3-O4-C5 176°; Si3-O4-C5-P6 174°; O4-C5-P6-C7 49° | 0.17
- 3: C1-C2-Si3-O4 54°; C2-Si3-O4-C5 62°; Si3-O4-C5-P6 -170°; O4-C5-P6-C7 52° | 1.17
- 4: C1-C2-Si3-O4 -180°; C2-Si3-O4-C5 179°; Si3-O4-C5-P6 179°; O4-C5-P6-C7 51° | 1.32
- 5: C1-C2-Si3-O4 178°; C2-Si3-O4-C5 -71°; Si3-O4-C5-P6 176°; O4-C5-P6-C7 49° | 3.28

CC[SiH2]OCc1ccc([N+](=O)[O-])cc1

- 1: C1-C2-Si3-O4 57°; C2-Si3-O4-C5 -176°; Si3-O4-C5-C6 168°; O4-C5-C6-C7 -4°; C8-C9-N10-O11 0° | 0.00
- 2: C1-C2-Si3-O4 -61°; C2-Si3-O4-C5 -75°; Si3-O4-C5-C6 84°; O4-C5-C6-C7 54°; C8-C9-N10-O11 1° | 0.90
- 3: C1-C2-Si3-O4 68°; C2-Si3-O4-C5 -77°; Si3-O4-C5-C6 105°; O4-C5-C6-C7 16°; C8-C9-N10-O11 179° | 1.24
- 4: C1-C2-Si3-O4 -57°; C2-Si3-O4-C5 173°; Si3-O4-C5-C6 -89°; O4-C5-C6-C7 -17°; C8-C9-N10-O11 1° | 1.33
- 5: C1-C2-Si3-O4 -72°; C2-Si3-O4-C5 77°; Si3-O4-C5-C6 -97°; O4-C5-C6-C7 -25°; C8-C9-N10-O11 179° | 1.38

CN(C)CO[SiH2]CC#N

- 1: C1-N2-C4-O5 -64°; N2-C4-O5-Si6 -149°; C4-O5-Si6-C7 -84°; O5-Si6-C7-C8 57° | 0.00
- 2: C1-N2-C4-O5 -70°; N2-C4-O5-Si6 -81°; C4-O5-Si6-C7 50°; O5-Si6-C7-C8 -72° | 0.55
- 3: C1-N2-C4-O5 164°; N2-C4-O5-Si6 -56°; C4-O5-Si6-C7 85°; O5-Si6-C7-C8 174° | 0.67
- 4: C1-N2-C4-O5 63°; N2-C4-O5-Si6 170°; C4-O5-Si6-C7 179°; O5-Si6-C7-C8 179° | 3.70
- 5: C1-N2-C4-O5 -64°; N2-C4-O5-Si6 -179°; C4-O5-Si6-C7 72°; O5-Si6-C7-C8 179° | 5.09

CN(C)CO[SiH2]CCO

- 1: C1-N2-C4-O5 69°; N2-C4-O5-Si6 86°; C4-O5-Si6-C7 -93°; O5-Si6-C7-C8 72°; Si6-C7-C8-O9 -76°; hydrogen bond O9-H···N2 1.87 Å | 0.00
- 2: C1-N2-C4-O5 64°; N2-C4-O5-Si6 177°; C4-O5-Si6-C7 -173°; O5-Si6-C7-C8 44°; Si6-C7-C8-O9 -69°; hydrogen bond O9-H···O5 1.99 Å | 5.21
- 3: C1-N2-C4-O5 -65°; N2-C4-O5-Si6 177°; C4-O5-Si6-C7 175°; O5-Si6-C7-C8 -59°; Si6-C7-C8-O9 -176° | 13.54
- 4: C1-N2-C4-O5 63°; N2-C4-O5-Si6 167°; C4-O5-Si6-C7 -62°; O5-Si6-C7-C8 -56°; Si6-C7-C8-O9 -175° | 15.68
- 5: C1-N2-C4-O5 -63°; N2-C4-O5-Si6 -177°; C4-O5-Si6-C7 68°; O5-Si6-C7-C8 -179°; Si6-C7-C8-O9 178° | 17.98

CN(C)CO[SiH2]Oc1ccccc1

- 1: C1-N2-C4-O5 -63°; N2-C4-O5-Si6 -169°; C4-O5-Si6-O7 51°; O5-Si6-O7-C8 63°; Si6-O7-C8-C9 171° | 0.00
- 2: C1-N2-C4-O5 -65°; N2-C4-O5-Si6 146°; C4-O5-Si6-O7 -66°; O5-Si6-O7-C8 -72°; Si6-O7-C8-C9 -164° | 0.49
- 3: C1-N2-C4-O5 -63°; N2-C4-O5-Si6 -166°; C4-O5-Si6-O7 -56°; O5-Si6-O7-C8 -65°; Si6-O7-C8-C9 -159° | 0.55
- 4: C1-N2-C4-O5 -65°; N2-C4-O5-Si6 137°; C4-O5-Si6-O7 -87°; O5-Si6-O7-C8 58°; Si6-O7-C8-C9 46° | 1.09
- 5: C1-N2-C4-O5 65°; N2-C4-O5-Si6 -178°; C4-O5-Si6-O7 63°; O5-Si6-O7-C8 -175°; Si6-O7-C8-C9 -7° | 7.60

CN(C)CO[SiH2]c1ccc(Cl)cc1

- 1: C1-N2-C4-O5 -75°; N2-C4-O5-Si6 -47°; C4-O5-Si6-C7 86°; O5-Si6-C7-C8 -95° | 0.00
- 2: C1-N2-C4-O5 -62°; N2-C4-O5-Si6 -130°; C4-O5-Si6-C7 59°; O5-Si6-C7-C8 73° | 1.33
- 3: C1-N2-C4-O5 65°; N2-C4-O5-Si6 -147°; C4-O5-Si6-C7 56°; O5-Si6-C7-C8 -122° | 1.41
- 4: C1-N2-C4-O5 63°; N2-C4-O5-Si6 156°; C4-O5-Si6-C7 -54°; O5-Si6-C7-C8 128° | 1.64
- 5: C1-N2-C4-O5 -63°; N2-C4-O5-Si6 169°; C4-O5-Si6-C7 -167°; O5-Si6-C7-C8 -156° | 4.54